Calculated positions (Å) and forces (kcal/mol/Å, ±0.2), one bond to hydrogen stretched or pressed. Atoms in the order of the SMILES, hydrogens last

molecule	bond	relaxed length (Å)	length (Å)	force on H, away from its neighbour (kcal/mol/Å)	energy above the relaxed shape (kcal/mol)
CC/C(O)=C/C(=O)CSC	C2–H14	1.088	1.001	86.4	3.5

CC/C(O)=C/C(=O)CSC

22
positions, forces
C 0.306 -3.342 1.598 -0.9 -1.4 -1.3
C -0.414 -1.999 1.701 -29.2 -42.5 -63.4
C -0.264 -1.199 0.451 -1.6 -2.0 -2.2
O -0.836 -1.757 -0.609 0.4 0.5 0.0
C 0.408 -0.017 0.377 0.1 0.1 0.8
C 0.535 0.679 -0.878 0.3 -0.1 0.4
O 0.029 0.256 -1.928 -0.1 -0.1 -0.5
C 1.278 1.989 -0.903 0.2 0.4 -0.4
S 0.249 3.306 -0.211 -0.3 0.0 -0.1
C -1.080 3.305 -1.427 0.4 0.5 -0.3
H 0.156 -3.924 2.505 0.0 0.1 0.2
H 1.375 -3.197 1.457 0.4 0.1 0.0
H -0.075 -3.915 0.755 0.4 -0.1 0.3
H -0.065 -1.466 2.473 30.6 45.7 66.7
H -1.480 -2.167 1.863 -0.4 -0.6 -1.2
H -0.658 -1.147 -1.370 -0.1 -0.1 0.2
H 0.842 0.404 1.269 0.1 0.1 0.0
H 1.557 2.228 -1.927 -0.1 -0.1 0.2
H 2.166 1.948 -0.275 0.0 -0.1 0.1
H -1.771 4.090 -1.129 0.0 0.0 0.2
H -0.690 3.525 -2.418 -0.1 -0.1 0.2
H -1.601 2.351 -1.442 -0.2 -0.3 0.1